# Reaction enthalpies from bond strengths (calculated, isolated molecules, 298.15 K, bond dissociation enthalpies in kcal/mol, ±0.5 kcal/mol)

CC(=O)NC=CC1CC1 + [H][H] → O=CNC=CC1CC1 + C
Broken: C-C in CC(=O)NC=CC1CC1 89.1, H-H in [H][H] 104.1
Formed: C-H in O=CNC=CC1CC1 94.7, C-H in C 104.7
ΔH = 193.2 - 199.4 = -6.2 kcal/mol